Reaction enthalpies from bond strengths (computed, isolated molecules, 298.15 K, bond dissociation enthalpies in kcal/mol, machine-learned potential, ±0.5 kcal/mol)

Nc1ccc(C=CCBr)cc1 + hydrogen bromide, Br -> Nc1ccc(C=CBr)cc1 + bromomethane, CBr: ΔH 8.0 kcal/mol
  broken: C-C in Nc1ccc(C=CCBr)cc1 101.5, Br-H in hydrogen bromide, Br 87.2
  formed: C-Br in Nc1ccc(C=CBr)cc1 80.1, C-H in bromomethane, CBr 100.6